## Computed bond lengths and angles (gas phase, atoms numbered as in the SMILES, hydrogens last)

### CC(=O)c1ccnc(C(C)C)n1

{"bond": "C1-C2", "length_angstrom": 1.499}
{"bond": "C2=O3", "length_angstrom": 1.212}
{"bond": "C2-C4", "length_angstrom": 1.508}
{"bond": "C4:C5", "length_angstrom": 1.389}
{"bond": "C5:C6", "length_angstrom": 1.384}
{"bond": "C6:N7", "length_angstrom": 1.336}
{"bond": "N7:C8", "length_angstrom": 1.337}
{"bond": "C8-C9", "length_angstrom": 1.505}
{"bond": "C9-C10", "length_angstrom": 1.527}
{"bond": "C9-C11", "length_angstrom": 1.527}
{"bond": "C8:N12", "length_angstrom": 1.339}
{"bond": "N12:C4", "length_angstrom": 1.332}
{"bond": "C1-H13", "length_angstrom": 1.085}
{"bond": "C1-H14", "length_angstrom": 1.089}
{"bond": "C1-H15", "length_angstrom": 1.089}
{"bond": "C5-H16", "length_angstrom": 1.078}
{"bond": "C6-H17", "length_angstrom": 1.082}
{"bond": "C9-H18", "length_angstrom": 1.089}
{"bond": "C10-H19", "length_angstrom": 1.089}
{"bond": "C10-H20", "length_angstrom": 1.090}
{"bond": "C10-H21", "length_angstrom": 1.090}
{"bond": "C11-H22", "length_angstrom": 1.090}
{"bond": "C11-H23", "length_angstrom": 1.090}
{"bond": "C11-H24", "length_angstrom": 1.089}

{"angle": "C1-C2-O3", "value_degrees": 123.1}
{"angle": "C1-C2-C4", "value_degrees": 117.5}
{"angle": "O3-C2-C4", "value_degrees": 119.4}
{"angle": "C2-C4-C5", "value_degrees": 120.1}
{"angle": "C2-C4-N12", "value_degrees": 117.5}
{"angle": "C5-C4-N12", "value_degrees": 122.4}
{"angle": "C4-C5-C6", "value_degrees": 116.1}
{"angle": "C5-C6-N7", "value_degrees": 122.6}
{"angle": "C6-N7-C8", "value_degrees": 116.7}
{"angle": "N7-C8-C9", "value_degrees": 117.8}
{"angle": "N7-C8-N12", "value_degrees": 125.3}
{"angle": "C9-C8-N12", "value_degrees": 116.9}
{"angle": "C8-C9-C10", "value_degrees": 110.4}
{"angle": "C8-C9-C11", "value_degrees": 110.4}

### O=CC[P@@](CCl)n1cccn1

{"bond": "O1=C2", "length_angstrom": 1.209}
{"bond": "C2-C3", "length_angstrom": 1.507}
{"bond": "C3-P4", "length_angstrom": 1.848}
{"bond": "P4-C5", "length_angstrom": 1.838}
{"bond": "C5-Cl6", "length_angstrom": 1.782}
{"bond": "P4-N7", "length_angstrom": 1.727}
{"bond": "N7:C8", "length_angstrom": 1.363}
{"bond": "C8:C9", "length_angstrom": 1.371}
{"bond": "C9:C10", "length_angstrom": 1.411}
{"bond": "C10:N11", "length_angstrom": 1.325}
{"bond": "N11:N7", "length_angstrom": 1.361}
{"bond": "C2-H12", "length_angstrom": 1.097}
{"bond": "C3-H13", "length_angstrom": 1.091}
{"bond": "C3-H14", "length_angstrom": 1.092}
{"bond": "C5-H15", "length_angstrom": 1.087}
{"bond": "C5-H16", "length_angstrom": 1.085}
{"bond": "C8-H17", "length_angstrom": 1.076}
{"bond": "C9-H18", "length_angstrom": 1.074}
{"bond": "C10-H19", "length_angstrom": 1.077}

{"angle": "O1-C2-C3", "value_degrees": 122.0}
{"angle": "C2-C3-P4", "value_degrees": 116.8}
{"angle": "C3-P4-C5", "value_degrees": 100.0}
{"angle": "C3-P4-N7", "value_degrees": 100.3}
{"angle": "C5-P4-N7", "value_degrees": 98.8}
{"angle": "P4-C5-Cl6", "value_degrees": 108.0}
{"angle": "P4-N7-C8", "value_degrees": 125.7}
{"angle": "P4-N7-N11", "value_degrees": 122.6}
{"angle": "C8-N7-N11", "value_degrees": 111.4}
{"angle": "N7-C8-C9", "value_degrees": 107.3}
{"angle": "C8-C9-C10", "value_degrees": 104.4}
{"angle": "C9-C10-N11", "value_degrees": 112.0}
{"angle": "C10-N11-N7", "value_degrees": 104.9}

### COC(=O)N(O)[C@@H]1CS[C@@](OC)(C(F)F)[C@H]1OC(F)(F)F

{"bond": "C1-O2", "length_angstrom": 1.435}
{"bond": "O2-C3", "length_angstrom": 1.332}
{"bond": "C3=O4", "length_angstrom": 1.212}
{"bond": "C3-N5", "length_angstrom": 1.374}
{"bond": "N5-O6", "length_angstrom": 1.408}
{"bond": "N5-C7", "length_angstrom": 1.446}
{"bond": "C7-C8", "length_angstrom": 1.517}
{"bond": "C8-S9", "length_angstrom": 1.808}
{"bond": "S9-C10", "length_angstrom": 1.846}
{"bond": "C10-O11", "length_angstrom": 1.393}
{"bond": "O11-C12", "length_angstrom": 1.424}
{"bond": "C10-C13", "length_angstrom": 1.535}
{"bond": "C13-F14", "length_angstrom": 1.350}
{"bond": "C13-F15", "length_angstrom": 1.360}
{"bond": "C10-C16", "length_angstrom": 1.544}
{"bond": "C16-O17", "length_angstrom": 1.433}
{"bond": "O17-C18", "length_angstrom": 1.348}
{"bond": "C18-F19", "length_angstrom": 1.327}
{"bond": "C18-F20", "length_angstrom": 1.337}
{"bond": "C18-F21", "length_angstrom": 1.320}
{"bond": "C16-C7", "length_angstrom": 1.525}
{"bond": "C1-H22", "length_angstrom": 1.086}
{"bond": "C1-H23", "length_angstrom": 1.086}
{"bond": "C1-H24", "length_angstrom": 1.083}
{"bond": "O6-H25", "length_angstrom": 0.975}
{"bond": "C7-H26", "length_angstrom": 1.088}
{"bond": "C8-H27", "length_angstrom": 1.088}
{"bond": "C8-H28", "length_angstrom": 1.086}
{"bond": "C12-H29", "length_angstrom": 1.091}
{"bond": "C12-H30", "length_angstrom": 1.085}
{"bond": "C12-H31", "length_angstrom": 1.088}
{"bond": "C13-H32", "length_angstrom": 1.088}
{"bond": "C16-H33", "length_angstrom": 1.089}

{"angle": "C1-O2-C3", "value_degrees": 113.8}
{"angle": "O2-C3-O4", "value_degrees": 125.8}
{"angle": "O2-C3-N5", "value_degrees": 112.1}
{"angle": "O4-C3-N5", "value_degrees": 122.0}
{"angle": "C3-N5-O6", "value_degrees": 112.1}
{"angle": "C3-N5-C7", "value_degrees": 122.7}
{"angle": "O6-N5-C7", "value_degrees": 111.6}
{"angle": "N5-C7-C8", "value_degrees": 112.5}
{"angle": "N5-C7-C16", "value_degrees": 113.3}
{"angle": "C8-C7-C16", "value_degrees": 105.4}
{"angle": "C7-C8-S9", "value_degrees": 103.3}
{"angle": "C8-S9-C10", "value_degrees": 92.9}
{"angle": "S9-C10-O11", "value_degrees": 114.0}
{"angle": "S9-C10-C13", "value_degrees": 106.3}